Geometry and vibrations (computed, gas phase, Å, at the energy minimum)

O=C(O)[C@H]1C[C@H]1/C=C\c1ccc(F)cc1, C12H11FO2:

26
O=C(O)[C@H]1C[C@H]1/C=C\c1ccc(F)cc1
F -0.35 -1.27 4.92
C -1.11 1.78 -2.50
O -1.99 2.67 -1.99
H 2.07 -1.71 4.13
H -0.73 -1.16 -0.78
C 1.43 -1.24 3.39
O -0.16 2.12 -3.16
H -0.20 -0.41 -3.73
H -2.45 0.27 -1.72
H 1.54 0.37 -2.19
H -1.68 3.54 -2.27
H 2.67 0.40 -0.13
H -1.47 -1.58 -3.12
H -0.88 0.53 0.85
C -0.36 -0.49 -1.54
C 1.08 -0.28 1.18
C -0.73 -0.32 2.80
C 1.91 -0.89 2.13
H 2.94 -1.10 1.88
C -0.24 0.01 1.55
C 0.12 -0.95 3.70
H -1.74 -0.09 3.10
C -1.46 0.40 -2.13
C 1.01 0.04 -1.31
C -0.85 -0.72 -2.93
C 1.63 0.08 -0.13

Harmonic vibrations (cm^-1): 19, 40, 54, 80, 109, 162, 202, 245, 302, 322, 352, 414, 425, 437, 458, 494, 561, 610, 631, 644, 671, 717, 735, 764, 794, 823, 832, 834, 851, 869, 892, 944, 965, 983, 990, 1013, 1034, 1083, 1102, 1114, 1133, 1160, 1164, 1178, 1214, 1226, 1266, 1273, 1316, 1319, 1332, 1358, 1434, 1452, 1463, 1495, 1552, 1633, 1656, 1690, 1806, 3149, 3155, 3174, 3183, 3190, 3196, 3206, 3216, 3216, 3248, 3771
Zero-point energy: 534.7 kJ/mol
Entropy at 298.15 K (vibrations below 60 cm^-1 counted as 60): 480.1 J/(mol K)
Rotational constants (GHz): 1.317, 0.271, 0.252

NC(=O)[C@H]1C[C@H]1/C=C/Cc1ccccc1, C13H15NO:

30
NC(=O)[C@H]1C[C@H]1/C=C/Cc1ccccc1
H 2.79 -2.61 1.90
C -0.03 1.30 -0.77
H -1.46 1.47 -2.36
O 3.20 -1.38 -0.21
C -4.16 -1.37 0.40
C 3.12 0.59 1.12
H 1.61 0.11 -1.30
H -4.94 -1.89 0.93
H -0.82 -1.52 -0.18
H 3.28 0.91 2.14
C -4.46 -0.24 -0.36
H -3.68 1.30 -1.63
H -2.61 -2.71 1.03
H 3.98 0.94 -0.86
H 1.81 2.33 0.85
C 1.24 0.90 -0.67
C -1.02 0.69 -1.73
H 2.68 -1.20 2.89
C -3.45 0.42 -1.05
H -0.50 -0.01 -2.38
N 2.93 -1.62 2.02
C -1.84 -1.16 -0.23
H 4.25 2.33 0.32
C 3.09 -0.88 0.89
C -2.85 -1.83 0.45
C -2.13 -0.03 -1.00
C 2.19 1.49 0.30
H -0.41 2.07 -0.12
C 3.66 1.47 0.03
H -5.47 0.13 -0.41

Harmonic vibrations (cm^-1): 10, 19, 41, 57, 91, 139, 176, 221, 238, 242, 286, 314, 378, 410, 428, 438, 462, 520, 571, 592, 628, 630, 710, 743, 761, 786, 816, 833, 858, 860, 878, 927, 933, 941, 987, 999, 1004, 1012, 1019, 1050, 1074, 1080, 1085, 1100, 1125, 1129, 1164, 1173, 1198, 1218, 1226, 1237, 1288, 1292, 1324, 1327, 1341, 1365, 1421, 1453, 1482, 1489, 1493, 1532, 1628, 1633, 1653, 1718, 1757, 3035, 3082, 3133, 3148, 3160, 3169, 3171, 3171, 3176, 3184, 3193, 3206, 3248, 3608, 3747
Zero-point energy: 660.6 kJ/mol
Entropy at 298.15 K (vibrations below 60 cm^-1 counted as 60): 502.3 J/(mol K)
Rotational constants (GHz): 1.151, 0.278, 0.241

NC(=O)[C@H]1C[C@@H]1/C=C/Cc1ccccc1, C13H15NO:

30
NC(=O)[C@H]1C[C@@H]1/C=C/Cc1ccccc1
H -1.56 1.49 0.17
C -0.73 1.14 0.78
H 1.34 0.87 0.88
O -1.59 -1.29 4.27
C -2.31 -0.23 2.27
H 3.24 1.89 -2.37
H 1.51 2.60 -1.00
H 3.20 -1.98 -4.19
C 2.75 0.95 -2.54
C -2.20 -1.37 3.22
C 2.73 -1.23 -3.57
H -0.06 -0.73 -1.71
H -0.22 0.29 2.72
H 1.00 -2.44 -3.15
C 0.89 -0.53 -2.18
H -0.07 2.09 -1.57
C 1.51 0.70 -1.95
H -2.73 -3.32 3.40
C 1.50 -1.49 -2.98
C -1.05 0.62 2.11
H -3.24 -2.59 1.92
C 0.51 1.22 0.28
N -2.85 -2.50 2.84
C 0.84 1.74 -1.08
H -2.15 1.20 3.94
C -2.23 1.16 2.86
C 3.36 -0.01 -3.35
H 4.32 0.19 -3.79
H -2.91 -0.36 1.39
H -2.82 1.92 2.38

Harmonic vibrations (cm^-1): 10, 22, 39, 56, 87, 133, 173, 185, 202, 236, 280, 307, 363, 410, 427, 440, 453, 520, 566, 594, 620, 629, 710, 754, 757, 786, 810, 846, 859, 881, 897, 924, 938, 964, 986, 988, 996, 1004, 1019, 1050, 1074, 1080, 1092, 1099, 1113, 1142, 1165, 1173, 1198, 1219, 1225, 1236, 1269, 1291, 1320, 1328, 1341, 1366, 1401, 1454, 1479, 1489, 1496, 1532, 1628, 1633, 1653, 1721, 1759, 3030, 3074, 3120, 3143, 3148, 3170, 3171, 3172, 3180, 3186, 3194, 3207, 3249, 3610, 3751
Zero-point energy: 659.8 kJ/mol
Entropy at 298.15 K (vibrations below 60 cm^-1 counted as 60): 507.9 J/(mol K)
Rotational constants (GHz): 1.259, 0.222, 0.199

O=C(C[C@H]1NCC[C@H]2CCCC[C@@H]21)c1ccn[nH]1, C14H21N3O:

39
O=C(C[C@H]1NCC[C@H]2CCCC[C@@H]21)c1ccn[nH]1
H 3.76 -0.14 0.72
C -0.11 -2.55 -3.10
O 0.54 2.93 1.39
H -0.31 -3.51 -3.58
H 3.52 -1.67 -1.25
C 0.52 0.43 0.05
H -2.19 -2.00 -2.92
H 1.91 1.14 1.33
H -1.92 -0.51 -0.98
H -0.89 0.01 -2.30
H 3.11 0.69 -0.70
H 0.98 -3.43 -1.46
C -0.41 2.20 1.62
C -3.14 3.03 3.93
C 1.41 -1.33 -1.51
H 1.58 -0.56 -2.27
N -1.36 3.86 3.15
C -0.61 0.86 0.97
H -3.00 1.10 2.81
H -4.04 2.98 4.52
C -1.32 -2.10 -2.28
N -2.37 4.12 3.98
H -0.74 0.11 1.76
C -2.61 2.07 3.05
H -1.55 -2.87 -1.54
H 2.53 -2.19 0.11
H -0.62 4.53 3.01
C 2.66 -1.41 -0.64
H 0.07 -1.83 -3.90
H -1.56 0.92 0.43
C 2.90 -0.08 0.06
C 1.13 -2.65 -2.22
C -1.45 2.64 2.57
H 2.00 -2.94 -2.81
N 1.73 0.26 0.86
C -1.04 -0.79 -1.56
H 0.03 -1.64 0.10
C 0.20 -0.88 -0.67
H 0.67 1.22 -0.72

Harmonic vibrations (cm^-1): 22, 41, 56, 90, 101, 139, 163, 177, 192, 199, 276, 305, 313, 356, 366, 406, 418, 457, 481, 499, 525, 537, 552, 596, 612, 670, 712, 767, 805, 809, 824, 856, 856, 878, 891, 900, 916, 935, 946, 965, 973, 996, 1015, 1048, 1057, 1066, 1074, 1083, 1099, 1108, 1123, 1138, 1152, 1169, 1172, 1187, 1201, 1223, 1235, 1259, 1263, 1282, 1293, 1298, 1314, 1324, 1333, 1343, 1355, 1360, 1372, 1380, 1383, 1392, 1398, 1402, 1406, 1426, 1443, 1458, 1482, 1487, 1490, 1491, 1494, 1507, 1509, 1518, 1587, 1726, 2926, 2940, 2968, 2989, 3010, 3011, 3018, 3022, 3027, 3038, 3063, 3072, 3074, 3076, 3079, 3082, 3090, 3259, 3275, 3527, 3659
Zero-point energy: 901.4 kJ/mol
Entropy at 298.15 K (vibrations below 60 cm^-1 counted as 60): 527.8 J/(mol K)
Rotational constants (GHz): 0.927, 0.193, 0.168

CC(=O)N[C@H]1CC=CCC1, C8H13NO:

23
CC(=O)N[C@H]1CC=CCC1
C -1.57 -0.31 1.11
H -1.84 -2.02 -1.90
H -2.08 1.51 0.09
H 4.05 0.38 0.65
H 3.08 -1.11 0.49
C -1.87 -1.36 0.08
H 0.10 1.77 -1.07
C 3.11 -0.10 0.91
H 3.05 -0.17 1.99
C 1.98 0.77 0.42
H 1.00 -0.89 -0.28
H -0.15 -0.31 -2.52
H -1.62 0.61 -2.30
H -2.35 -2.28 0.42
H -0.77 -0.67 1.76
C -0.89 -0.01 -1.78
H -2.44 -0.19 1.76
C -1.58 -1.23 -1.21
H -0.74 1.68 1.21
C -1.19 1.02 0.48
N 0.98 0.12 -0.24
C -0.22 0.81 -0.68
O 1.95 1.97 0.61

Harmonic vibrations (cm^-1): 44, 58, 85, 104, 197, 224, 308, 376, 392, 438, 446, 534, 586, 613, 655, 664, 778, 841, 887, 899, 916, 984, 993, 998, 1017, 1042, 1059, 1060, 1106, 1132, 1160, 1208, 1246, 1264, 1287, 1344, 1357, 1368, 1387, 1400, 1412, 1430, 1478, 1480, 1484, 1495, 1500, 1546, 1698, 1742, 3020, 3034, 3042, 3055, 3071, 3073, 3095, 3108, 3135, 3153, 3153, 3174, 3637
Zero-point energy: 529.2 kJ/mol
Entropy at 298.15 K (vibrations below 60 cm^-1 counted as 60): 417.0 J/(mol K)
Rotational constants (GHz): 2.438, 0.855, 0.846

C=C(C)/C=C/S(C)(=O)=O, C6H10O2S:

19
C=C(C)/C=C/S(C)(=O)=O
C 1.85 1.41 -1.01
C 0.14 -0.44 -0.63
H -0.46 -1.25 -1.05
C 1.00 -0.03 -2.85
O -1.54 -2.25 0.87
C 1.00 0.30 -1.55
H -2.87 -0.72 2.88
H 2.54 1.03 -0.25
H -1.81 0.70 2.74
H 0.62 0.54 1.21
H 0.38 -0.84 -3.22
H 1.61 0.49 -3.57
H -2.81 0.18 1.34
H 1.24 2.17 -0.54
C -2.24 -0.14 2.21
S -0.95 -1.23 1.69
H 2.43 1.87 -1.80
C 0.06 -0.21 0.68
O -0.19 -1.58 2.85

Harmonic vibrations (cm^-1): 48, 92, 123, 181, 211, 211, 238, 284, 310, 363, 448, 473, 498, 528, 546, 704, 769, 821, 851, 858, 936, 974, 984, 1002, 1008, 1045, 1070, 1173, 1226, 1313, 1349, 1353, 1377, 1418, 1451, 1461, 1463, 1491, 1505, 1644, 1684, 3037, 3060, 3099, 3138, 3151, 3165, 3170, 3176, 3201, 3245
Zero-point energy: 400.3 kJ/mol
Entropy at 298.15 K (vibrations below 60 cm^-1 counted as 60): 415.7 J/(mol K)
Rotational constants (GHz): 3.045, 0.698, 0.652